Calculated bonds broken and formed (gas phase, 298.15 K, bond dissociation enthalpies in kcal/mol, ±0.5 kcal/mol)

CCc1ccccc1S + [H][H] → CCc1ccccc1 + S; broken C-S in CCc1ccccc1S 88.0, H-H in [H][H] 104.1; formed C-H in CCc1ccccc1 112.5, S-H in S 90.9; ΔH 192.1 - 203.4 = -11.3 kcal/mol